# Enthalpies of homolysis, computed (gas phase, 298.15 K, from a machine-learned potential, ±0.02 eV)

## CN(C)c1ccncc1C(=O)O

bond  radicals formed                                enthalpy of homolysis (eV)
C-H   CN(C)c1[c]cncc1C(=O)O + hydrogen atom ([H])    4.890
C-H   CN(C)c1ccn[c]c1C(=O)O + hydrogen atom ([H])    4.669
C-H   CN(C)c1c[c]ncc1C(=O)O + hydrogen atom ([H])    4.662
C-O   CN(C)c1ccncc1[C]=O + hydroxyl radical ([OH])   4.645
O-H   CN(C)c1ccncc1C([O])=O + hydrogen atom ([H])    4.592
C-C   CN(C)c1[c]cncc1 + O=[C]O                       4.401
C-N   C[N]C + O=C(O)c1[c]ccnc1                       4.101
C-H   [CH2]N(C)c1ccncc1C(=O)O + hydrogen atom ([H])  4.029
C-N   methyl radical ([CH3]) + C[N]c1ccncc1C(=O)O    3.043

## COc1coc(NC(C)=O)n1

bond  radicals formed                               enthalpy of homolysis (eV)
C-N   COc1co[c]n1 + CC([NH])=O                      5.133
C-H   COc1[c]oc(NC(C)=O)n1 + hydrogen atom ([H])    5.129
C-O   methoxy radical (C[O]) + CC(=O)Nc1n[c]co1     4.680
C-H   [CH2]Oc1coc(NC(C)=O)n1 + hydrogen atom ([H])  4.273
C-H   [CH2]C(=O)Nc1nc(OC)co1 + hydrogen atom ([H])  4.269
C-C   COc1coc(N[C]=O)n1 + methyl radical ([CH3])    3.925
N-H   COc1coc([N]C(C)=O)n1 + hydrogen atom ([H])    3.804
C-N   COc1coc([NH])n1 + acetyl radical (C[C]=O)     3.137
C-O   methyl radical ([CH3]) + CC(=O)Nc1nc([O])co1  2.434

## CC(=O)CC(CCNC(C)=O)C(C)C

bond  radicals formed                                     enthalpy of homolysis (eV)
N-H   CC(=O)CC(CC[N]C(C)=O)C(C)C + hydrogen atom ([H])    4.680
C-H   [CH2]C(C)C(CCNC(C)=O)CC(C)=O + hydrogen atom ([H])  4.361
C-H   [CH2]C(=O)NCCC(CC(C)=O)C(C)C + hydrogen atom ([H])  4.334
C-N   CC(=O)CC(CC[NH])C(C)C + acetyl radical (C[C]=O)     4.278
C-H   CC(=O)CC([CH]CNC(C)=O)C(C)C + hydrogen atom ([H])   4.249
C-N   [CH2]CC(CC(C)=O)C(C)C + CC([NH])=O                  4.225
C-H   [CH2]C(=O)CC(CCNC(C)=O)C(C)C + hydrogen atom ([H])  4.220
C-H   C[C](C)C(CCNC(C)=O)CC(C)=O + hydrogen atom ([H])    4.200
C-H   CC(=O)C[C](CCNC(C)=O)C(C)C + hydrogen atom ([H])    4.117
C-H   CC(=O)CC(C[CH]NC(C)=O)C(C)C + hydrogen atom ([H])   3.978
C-C   CC(=O)C[CH]C(C)C + [CH2]CNC(C)=O                    3.889
C-H   CC(=O)[CH]C(CCNC(C)=O)C(C)C + hydrogen atom ([H])   3.857
C-C   CC(=O)CC(CCN[C]=O)C(C)C + methyl radical ([CH3])    3.829
C-C   C[CH]C(CCNC(C)=O)CC(C)=O + methyl radical ([CH3])   3.750
C-C   methyl radical ([CH3]) + CC(=O)NCCC(C[C]=O)C(C)C    3.705
C-C   acetyl radical (C[C]=O) + [CH2]C(CCNC(C)=O)C(C)C    3.694
C-C   [CH2]C(CC(C)=O)C(C)C + [CH2]NC(C)=O                 3.691
C-C   CC(=O)C[CH]CCNC(C)=O + isopropyl radical (C[CH]C)   3.638
C-C   [CH2]C(C)=O + CC(=O)NCC[CH]C(C)C                    3.608